**Effects of one substituent, computed (gas phase, 298.15 K, machine-learned potential, ±3 kJ/mol)**

**Deprotonation enthalpy**

substituent: molecule | product | deprotonation enthalpy (kJ/mol)
- nitro: CS(=O)(=O)COC[N+](=O)[O-] | CS(=O)(=O)CO[CH-][N+](=O)[O-] | 1422
- acetyl: CC(=O)COCS(C)(=O)=O | CC(=O)[CH-]OCS(C)(=O)=O | 1462
- formyl: CS(=O)(=O)COCC=O | CS(=O)(=O)CO[CH-]C=O | 1462
- carboxy: CS(=O)(=O)COCC(=O)O | CS(=O)(=O)CO[CH-]C(=O)O | 1479
- methylsulfonyl: CS(=O)(=O)COCS(C)(=O)=O | CS(=O)(=O)[CH-]OCS(C)(=O)=O | 1481
- methoxycarbonyl: COC(=O)COCS(C)(=O)=O | COC(=O)[CH-]OCS(C)(=O)=O | 1494
- cyano: CS(=O)(=O)COCC#N | CS(=O)(=O)CO[CH-]C#N | 1506
- carbamoyl: CS(=O)(=O)COCC(N)=O | CS(=O)(=O)CO[CH-]C(N)=O | 1510

**Imine formation with methylamine with CN**

substituent: molecule | product | reaction enthalpy (kJ/mol)
- ethynyl: C#Cc1cccc(C(=O)CCO)c1 | C#Cc1cccc(C(CCO)=NC)c1 + O | 0
- fluoro: O=C(CCO)c1cccc(F)c1 | CN=C(CCO)c1cccc(F)c1 + O | 1
- vinyl: C=Cc1cccc(C(=O)CCO)c1 | C=Cc1cccc(C(CCO)=NC)c1 + O | 1
- methyl: Cc1cccc(C(=O)CCO)c1 | CN=C(CCO)c1cccc(C)c1 + O | 1
- isopropyl: CC(C)c1cccc(C(=O)CCO)c1 | CN=C(CCO)c1cccc(C(C)C)c1 + O | 1
- mercapto: O=C(CCO)c1cccc(S)c1 | CN=C(CCO)c1cccc(S)c1 + O | 1
- carboxy: O=C(O)c1cccc(C(=O)CCO)c1 | CN=C(CCO)c1cccc(C(=O)O)c1 + O | 1
- benzyl: O=C(CCO)c1cccc(Cc2ccccc2)c1 | CN=C(CCO)c1cccc(Cc2ccccc2)c1 + O | 2
- carbamoyl: NC(=O)c1cccc(C(=O)CCO)c1 | CN=C(CCO)c1cccc(C(N)=O)c1 + O | 2
- tert-butyl: CC(C)(C)c1cccc(C(=O)CCO)c1 | CN=C(CCO)c1cccc(C(C)(C)C)c1 + O | 2
- methylthio: CSc1cccc(C(=O)CCO)c1 | CN=C(CCO)c1cccc(SC)c1 + O | 2
- hydroxy: O=C(CCO)c1cccc(O)c1 | CN=C(CCO)c1cccc(O)c1 + O | 3

**Loss of water**

substituent: molecule | product | reaction enthalpy (kJ/mol)
- phenyl: C=CC(O)(C#N)Cc1ccccc1 | C=CC(C#N)=Cc1ccccc1 + O | 7
- fluoro: C=CC(O)(C#N)CF | C=CC(C#N)=CF + O | 14
- bromo: C=CC(O)(C#N)CBr | C=CC(C#N)=CBr + O | 21
- acetyl: C=CC(O)(C#N)CC(C)=O | C=CC(C#N)=CC(C)=O + O | 24
- H: C=CC(C)(O)C#N | C=CC(=C)C#N + O | 24
- nitro: C=CC(O)(C#N)C[N+](=O)[O-] | C=CC(C#N)=C[N+](=O)[O-] + O | 35